## Bond dissociation enthalpies (calculated, isolated molecules, 298.15 K, some bonds left out, ±2 kJ/mol)

### CC(=O)Oc1cccc2cc(CO)[nH]c12

| bond | radicals formed | bond dissociation enthalpy (kJ/mol) |
| --- | --- | --- |
| C-O | C[C]=O + [O]c1cccc2cc(CO)[nH]c12 | 289 |
| C-O | [CH2]c1cc2cccc(OC(C)=O)c2[nH]1 + [OH] | 330 |
| C-H | CC(=O)Oc1cccc2cc([CH]O)[nH]c12 + [H] | 349 |
| N-H | CC(=O)Oc1cccc2c1[N]C(CO)=C2 + [H] | 383 |
| C-C | [CH3] + O=[C]Oc1cccc2cc(CO)[nH]c12 | 391 |
| C-H | [CH2]C(=O)Oc1cccc2cc(CO)[nH]c12 + [H] | 412 |
| C-O | CC([O])=O + OCc1cc2ccc[c]c2[nH]1 | 422 |
| O-H | CC(=O)Oc1cccc2cc(C[O])[nH]c12 + [H] | 441 |
| C-C | CC(=O)Oc1cccc2c[c][nH]c12 + [CH2]O | 448 |
| C-H | CC(=O)Oc1c[c]cc2cc(CO)[nH]c12 + [H] | 475 |
| C-H | CC(=O)Oc1cc[c]c2cc(CO)[nH]c12 + [H] | 476 |
| C-H | CC(=O)Oc1[c]ccc2cc(CO)[nH]c12 + [H] | 480 |
| C-H | CC(=O)Oc1cccc2[c]c(CO)[nH]c12 + [H] | 502 |

### CC(=O)Oc1cccc2cc(Cl)[nH]c12

| bond | radicals formed | bond dissociation enthalpy (kJ/mol) |
| --- | --- | --- |
| C-O | C[C]=O + [O]c1cccc2cc(Cl)[nH]c12 | 293 |
| N-H | CC(=O)Oc1cccc2c1[N]C(Cl)=C2 + [H] | 382 |
| C-C | [CH3] + O=[C]Oc1cccc2cc(Cl)[nH]c12 | 395 |
| C-H | [CH2]C(=O)Oc1cccc2cc(Cl)[nH]c12 + [H] | 418 |
| C-Cl | CC(=O)Oc1cccc2c[c][nH]c12 + [Cl] | 424 |
| C-O | CC([O])=O + Clc1cc2ccc[c]c2[nH]1 | 424 |
| C-H | CC(=O)Oc1c[c]cc2cc(Cl)[nH]c12 + [H] | 475 |
| C-H | CC(=O)Oc1[c]ccc2cc(Cl)[nH]c12 + [H] | 482 |
| C-H | CC(=O)Oc1cc[c]c2cc(Cl)[nH]c12 + [H] | 483 |
| C-H | CC(=O)Oc1cccc2[c]c(Cl)[nH]c12 + [H] | 514 |

### CC(=O)Oc1cccc2cc(N)[nH]c12

| bond | radicals formed | bond dissociation enthalpy (kJ/mol) |
| --- | --- | --- |
| C-O | C[C]=O + Nc1cc2cccc([O])c2[nH]1 | 293 |
| N-H | CC(=O)Oc1cccc2cc([NH])[nH]c12 + [H] | 340 |
| N-H | CC(=O)Oc1cccc2c1[N]C(N)=C2 + [H] | 354 |
| C-C | [CH3] + Nc1cc2cccc(O[C]=O)c2[nH]1 | 399 |
| C-H | [CH2]C(=O)Oc1cccc2cc(N)[nH]c12 + [H] | 411 |
| C-O | CC([O])=O + Nc1cc2ccc[c]c2[nH]1 | 426 |
| C-N | CC(=O)Oc1cccc2c[c][nH]c12 + [NH2] | 461 |
| C-H | CC(=O)Oc1c[c]cc2cc(N)[nH]c12 + [H] | 474 |
| C-H | CC(=O)Oc1cc[c]c2cc(N)[nH]c12 + [H] | 476 |
| C-H | CC(=O)Oc1[c]ccc2cc(N)[nH]c12 + [H] | 481 |
| C-H | CC(=O)Oc1cccc2[c]c(N)[nH]c12 + [H] | 503 |

### CC(=O)Oc1cccc2cc(S(C)(=O)=O)[nH]c12

| bond | radicals formed | bond dissociation enthalpy (kJ/mol) |
| --- | --- | --- |
| C-O | C[C]=O + CS(=O)(=O)c1cc2cccc([O])c2[nH]1 | 293 |
| C-S | CC(=O)Oc1cccc2cc([S](=O)=O)[nH]c12 + [CH3] | 304 |
| C-S | CC(=O)Oc1cccc2c[c][nH]c12 + C[S](=O)=O | 368 |
| N-H | CC(=O)Oc1cccc2c1[N]C(S(C)(=O)=O)=C2 + [H] | 394 |
| C-C | [CH3] + CS(=O)(=O)c1cc2cccc(O[C]=O)c2[nH]1 | 395 |
| C-H | [CH2]C(=O)Oc1cccc2cc(S(C)(=O)=O)[nH]c12 + [H] | 412 |
| C-O | CC([O])=O + CS(=O)(=O)c1cc2ccc[c]c2[nH]1 | 423 |
| C-H | [CH2]S(=O)(=O)c1cc2cccc(OC(C)=O)c2[nH]1 + [H] | 434 |
| C-H | CC(=O)Oc1c[c]cc2cc(S(C)(=O)=O)[nH]c12 + [H] | 476 |
| C-H | CC(=O)Oc1cc[c]c2cc(S(C)(=O)=O)[nH]c12 + [H] | 478 |
| C-H | CC(=O)Oc1[c]ccc2cc(S(C)(=O)=O)[nH]c12 + [H] | 479 |
| C-H | CC(=O)Oc1cccc2[c]c(S(C)(=O)=O)[nH]c12 + [H] | 507 |

### CC(=O)Oc1cccc2cc(S)[nH]c12

| bond | radicals formed | bond dissociation enthalpy (kJ/mol) |
| --- | --- | --- |
| C-O | C[C]=O + [O]c1cccc2cc(S)[nH]c12 | 290 |
| S-H | CC(=O)Oc1cccc2cc([S])[nH]c12 + [H] | 305 |
| N-H | CC(=O)Oc1cccc2c1[N]C(S)=C2 + [H] | 376 |
| C-C | [CH3] + O=[C]Oc1cccc2cc(S)[nH]c12 | 393 |
| C-S | CC(=O)Oc1cccc2c[c][nH]c12 + [SH] | 394 |
| C-H | [CH2]C(=O)Oc1cccc2cc(S)[nH]c12 + [H] | 416 |
| C-H | CC(=O)Oc1c[c]cc2cc(S)[nH]c12 + [H] | 475 |
| C-H | CC(=O)Oc1cc[c]c2cc(S)[nH]c12 + [H] | 476 |
| C-H | CC(=O)Oc1[c]ccc2cc(S)[nH]c12 + [H] | 480 |
| C-H | CC(=O)Oc1cccc2[c]c(S)[nH]c12 + [H] | 504 |

### CC(=O)c1cc2cccc(Br)c2[nH]1

| bond | radicals formed | bond dissociation enthalpy (kJ/mol) |
| --- | --- | --- |
| C-Br | CC(=O)c1cc2ccc[c]c2[nH]1 + [Br] | 352 |
| C-C | [CH3] + O=[C]c1cc2cccc(Br)c2[nH]1 | 368 |
| C-H | [CH2]C(=O)c1cc2cccc(Br)c2[nH]1 + [H] | 402 |
| N-H | CC(=O)C1=Cc2cccc(Br)c2[N]1 + [H] | 405 |
| C-C | C[C]=O + Brc1cccc2c[c][nH]c12 | 454 |
| C-H | CC(=O)c1cc2c[c]cc(Br)c2[nH]1 + [H] | 474 |
| C-H | CC(=O)c1cc2[c]ccc(Br)c2[nH]1 + [H] | 476 |
| C-H | CC(=O)c1cc2cc[c]c(Br)c2[nH]1 + [H] | 478 |
| C-H | CC(=O)c1[c]c2cccc(Br)c2[nH]1 + [H] | 501 |